Bond dissociation enthalpy by substituent (calculated, gas phase, 298.15 K, ±0.019 eV)

substituent	molecule	product	bond dissociation enthalpy (eV)
dimethylamino	C=NC(=O)CN(C)C	C=[N] + CN(C)C[C]=O	3.095
methyl	C=NC(=O)CC	C=[N] + CC[C]=O	3.152
tert-butyl	C=NC(=O)CC(C)(C)C	C=[N] + CC(C)(C)C[C]=O	3.152
methoxy	C=NC(=O)COC	C=[N] + COC[C]=O	3.167
chloro	C=NC(=O)CCl	C=[N] + O=[C]CCl	3.170
isopropenyl	C=NC(=O)CC(=C)C	C=[N] + C=C(C)C[C]=O	3.186
fluoro	C=NC(=O)CF	C=[N] + O=[C]CF	3.187
silyl	C=NC(=O)C[SiH3]	C=[N] + O=[C]C[SiH3]	3.189
cyclopropyl	C=NC(=O)CC1CC1	C=[N] + O=[C]CC1CC1	3.198
propargyl	C#CCCC(=O)N=C	C#CCC[C]=O + C=[N]	3.201
cyclobutyl	C=NC(=O)CC1CCC1	C=[N] + O=[C]CC1CCC1	3.201
ethyl	C=NC(=O)CCC	C=[N] + CCC[C]=O	3.201
trifluoromethyl	C=NC(=O)CC(F)(F)F	C=[N] + O=[C]CC(F)(F)F	3.205
allyl	C=CCCC(=O)N=C	C=CCC[C]=O + C=[N]	3.207
propynyl	C=NC(=O)CC#CC	C=[N] + CC#CC[C]=O	3.213
methylthio	C=NC(=O)CSC	C=[N] + CSC[C]=O	3.226
4-cyanophenyl	C=NC(=O)Cc1ccc(C#N)cc1	C=[N] + N#Cc1ccc(C[C]=O)cc1	3.227
4-pyridyl	C=NC(=O)Cc1ccncc1	C=[N] + O=[C]Cc1ccncc1	3.227
4-fluorophenyl	C=NC(=O)Cc1ccc(F)cc1	C=[N] + O=[C]Cc1ccc(F)cc1	3.229
benzyl	C=NC(=O)CCc1ccccc1	C=[N] + O=[C]CCc1ccccc1	3.230
chloromethyl	C=NC(=O)CCCl	C=[N] + O=[C]CCCl	3.230
phenyl	C=NC(=O)Cc1ccccc1	C=[N] + O=[C]Cc1ccccc1	3.230
4-methoxyphenyl	C=NC(=O)Cc1ccc(OC)cc1	C=[N] + COc1ccc(C[C]=O)cc1	3.231
4-aminophenyl	C=NC(=O)Cc1ccc(N)cc1	C=[N] + Nc1ccc(C[C]=O)cc1	3.231
2-thienyl	C=NC(=O)Cc1cccs1	C=[N] + O=[C]Cc1cccs1	3.233
fluoromethyl	C=NC(=O)CCF	C=[N] + O=[C]CCF	3.234
oxiranyl	C=NC(=O)CC1CO1	C=[N] + O=[C]CC1CO1	3.238
cyanomethyl	C=NC(=O)CCC#N	C=[N] + N#CCC[C]=O	3.240
acetyl	C=NC(=O)CC(C)=O	C=[N] + CC(=O)C[C]=O	3.243
hydroxymethyl	C=NC(=O)CCO	C=[N] + O=[C]CCO	3.245
phenoxy	C=NC(=O)COc1ccccc1	C=[N] + O=[C]COc1ccccc1	3.247
carbamoyl	C=NC(=O)CC(N)=O	C=[N] + NC(=O)C[C]=O	3.253
acetoxy	C=NC(=O)COC(C)=O	C=[N] + CC(=O)OC[C]=O	3.253
nitro	C=NC(=O)C[N+](=O)[O-]	C=[N] + O=[C]C[N+](=O)[O-]	3.256
methoxycarbonyl	C=NC(=O)CC(=O)OC	C=[N] + COC(=O)C[C]=O	3.262
2-hydroxyethyl	C=NC(=O)CCCO	C=[N] + O=[C]CCCO	3.265
cyano	C=NC(=O)CC#N	C=[N] + N#CC[C]=O	3.271
acetamido	C=NC(=O)CNC(C)=O	C=[N] + CC(=O)NC[C]=O	3.284
hydroxy	C=NC(=O)CO	C=[N] + O=[C]CO	3.289
carboxymethyl	C=NC(=O)CCC(=O)O	C=[N] + O=[C]CCC(=O)O	3.295